# Deprotonation enthalpies of O=CC1CC(c2ccccc2)CCC1=O, computed (gas phase, 298.15 K, machine-learned potential, ±0.6 kcal/mol)

ion formed: atom | deprotonation enthalpy (kcal/mol)
O=C[C-]1CC(c2ccccc2)CCC1=O: C | 334.9
O=CC1CC(c2ccccc2)C[CH-]C1=O: C | 354.6